## Bond strengths (calculated, gas phase, 298.15 K, machine-learned potential, ±2 kJ/mol)

### CCc1ccc[nH]1

bond: radicals formed; bond dissociation enthalpy (kJ/mol)
- C-C: [CH3] + [CH2]c1ccc[nH]1; 312
- C-C: [CH2]C + [c]1ccc[nH]1; 458
- C-H: [CH2]Cc1ccc[nH]1 + [H]; 423
- C-H: C[CH]c1ccc[nH]1 + [H]; 356
- C-H: CCc1[c]cc[nH]1 + [H]; 499
- C-H: CCc1c[c]c[nH]1 + [H]; 498
- C-H: CCc1cc[c][nH]1 + [H]; 500
- N-H: CCC1=CC=C[N]1 + [H]; 383

### CN(C)c1ccc(-c2ccccc2)[nH]1

- C-N: [CH3] + C[N]c1ccc(-c2ccccc2)[nH]1; 245
- C-N: C[N]C + [c]1ccc(-c2ccccc2)[nH]1; 425
- C-C: CN(C)c1cc[c][nH]1 + [c]1ccccc1; 528
- C-H: [CH2]N(C)c1ccc(-c2ccccc2)[nH]1 + [H]; 380
- C-H: CN(C)c1[c]cc(-c2ccccc2)[nH]1 + [H]; 500
- C-H: CN(C)c1c[c]c(-c2ccccc2)[nH]1 + [H]; 497
- C-H: CN(C)c1ccc(-c2[c]cccc2)[nH]1 + [H]; 466
- C-H: CN(C)c1ccc(-c2c[c]ccc2)[nH]1 + [H]; 470
- C-H: CN(C)c1ccc(-c2cc[c]cc2)[nH]1 + [H]; 473
- N-H: CN(C)C1=CC=C(c2ccccc2)[N]1 + [H]; 304

### CN(C)c1ccc(-c2cccs2)[nH]1

- C-N: [CH3] + C[N]c1ccc(-c2cccs2)[nH]1; 241
- C-N: C[N]C + [c]1ccc(-c2cccs2)[nH]1; 424
- C-C: CN(C)c1cc[c][nH]1 + [c]1cccs1; 548
- C-H: [CH2]N(C)c1ccc(-c2cccs2)[nH]1 + [H]; 379
- C-H: CN(C)c1[c]cc(-c2cccs2)[nH]1 + [H]; 499
- C-H: CN(C)c1c[c]c(-c2cccs2)[nH]1 + [H]; 498
- C-H: CN(C)c1ccc(-c2[c]ccs2)[nH]1 + [H]; 480
- C-H: CN(C)c1ccc(-c2c[c]cs2)[nH]1 + [H]; 481
- C-H: CN(C)c1ccc(-c2cc[c]s2)[nH]1 + [H]; 491
- N-H: CN(C)C1=CC=C(c2cccs2)[N]1 + [H]; 295